Reaction enthalpies from bond strengths (computed, gas phase, 298.15 K, bond dissociation enthalpies in kcal/mol, ±0.5 kcal/mol)

COCOC(=O)C(N)N + C -> COCOC + NC(N)C=O
Broken: O-C in COCOC(=O)C(N)N 95.7, C-H in C 104.7
Formed: O-C in COCOC 83.1, C-H in NC(N)C=O 89.5
ΔH = 200.4 - 172.6 = 27.8 kcal/mol

COCOC(=O)C(N)S + OO -> NC(O)S + COCOC(=O)O
Broken: C-C in COCOC(=O)C(N)S 80.5, O-O in OO 50.1
Formed: C-O in NC(O)S 90.3, C-O in COCOC(=O)O 110.9
ΔH = 130.6 - 201.2 = -70.6 kcal/mol